Weakest bonds, calculated (gas phase, 298.15 K, machine-learned potential, ±2 kJ/mol):

molecule,weakest bond,bond dissociation enthalpy (kJ/mol)
O=C1CC(F)CCN1[N+](=O)[O-],N-N,186.3
O=[N+]([O-])Nc1ccc(O)o1,N-N,86.2
CCCCO[N+](=O)[O-],N-O,174.6